# Calculated enthalpies of isomers (gas phase, 298.15 K, ±0.3 kcal/mol)

## C20H25NO3

isomer	enthalpy above the lowest of these (kcal/mol)
C=C[C@H]1C[C@H]2C[C@@H](C(=O)Nc3ccccc3C(=O)OC)CC[C@@H]2C1	0.0
C=C[C@H]1C[C@H]2CC[C@@H](C(=O)Nc3ccccc3C(=O)OC)C[C@H]2C1	0.3
C=C[C@H]1C[C@H]2CC[C@H](C(=O)Nc3ccccc3C(=O)OC)C[C@H]2C1	0.7
C=C[C@H]1C[C@H]2C[C@H](C(=O)Nc3ccccc3C(=O)OC)CC[C@@H]2C1	0.7

## C4H7F3O3

isomer	enthalpy above the lowest of these (kcal/mol)
C[C@H](O)[C@@H](O)OC(F)(F)F	0.0
C[C@H](O)[C@H](O)OC(F)(F)F	0.1